Bonds broken and formed, calculated (isolated molecules, 298.15 K, bond dissociation enthalpies in kcal/mol, ±0.5 kcal/mol)

O=[N+]([O-])OCCBr + water, O -> O=[N+]([O-])OCO + bromomethane, CBr; broken C-C in O=[N+]([O-])OCCBr 88.7, O-H in water, O 118.6; formed C-O in O=[N+]([O-])OCO 100.4, C-H in bromomethane, CBr 100.6; ΔH 207.3 - 201.0 = 6.3 kcal/mol